Calculated electron affinities of radicals (gas phase, 298.15 K, machine-learned potential, ±2 kJ/mol)

{"radical": "NCOC(=O)[C](N)N", "anion": "NCOC(=O)[C-](N)N", "electron_affinity_kj_per_mol": 87.3}
{"radical": "[NH]C(N)C(=O)OCN", "anion": "[NH-]C(N)C(=O)OCN", "electron_affinity_kj_per_mol": 159.6}
{"radical": "CP(C)[N]CC1(P(C)C)CCCCC1N", "anion": "CP(C)[N-]CC1(P(C)C)CCCCC1N", "electron_affinity_kj_per_mol": 167.4}
{"radical": "CC(C)(C)CS[CH]C(=O)O", "anion": "CC(C)(C)CS[CH-]C(=O)O", "electron_affinity_kj_per_mol": 187.3}
{"radical": "NCOC(=O)[C](O)C(N)=O", "anion": "NCOC(=O)[C-](O)C(N)=O", "electron_affinity_kj_per_mol": 195.8}
{"radical": "CP(C)C(Cl)C[O]", "anion": "CP(C)C(Cl)C[O-]", "electron_affinity_kj_per_mol": 243.1}
{"radical": "NCOC(=O)C([O])C(N)=O", "anion": "NCOC(=O)C([O-])C(N)=O", "electron_affinity_kj_per_mol": 300.1}
{"radical": "CC(C)(C)CSCC([O])=O", "anion": "CC(C)(C)CSCC(=O)[O-]", "electron_affinity_kj_per_mol": 339.0}
{"radical": "[NH]C(=O)C(O)C(=O)OCN", "anion": "[NH-]C(=O)C(O)C(=O)OCN", "electron_affinity_kj_per_mol": 357.2}